Computed forces (±0.009 eV/Å), one bond to hydrogen stretched or pressed. Atoms in the order of the SMILES, hydrogens last

molecule	bond	relaxed length (Å)	length (Å)	force on H, away from its neighbour (eV/Å)	energy above the relaxed shape (eV)
C=C[C@@H](Cl)OC/C=C\C1CC1	C1–H13	1.080	0.994	3.898	0.154
C#C[C@H]1CC[C@H](C#CC)CC1	C4–H14	1.091	1.003	3.676	0.147
C=C(C)COC(=N)CCN	N7–H18	1.014	0.893	7.858	0.418
CC[C@@H]1CCC=C1C(=O)OC	C6–H22	1.080	1.404	-4.841	1.058
CC#C[C@@H]1CC[C@@H]1c1cccs1	C4–H16	1.087	1.414	-4.325	0.963
O=CC/C=C/C1CCC1	C3–H11	1.088	1.197	-2.626	0.157
C=NC(=O)Cc1ccccc1	C9–H18	1.081	0.994	3.884	0.154